Conformers, computed (gas phase, atoms numbered as in the SMILES, hydrogens last, ±0.1 kcal/mol)

**N[C@](O)(CF)C(=O)O**

conformer: shape | relative energy (kcal/mol)
- 1: H9-N1-C2-O3 74°; N1-C2-O3-H11 138°; N1-C2-C4-F5 -56°; N1-C2-C6-O7 -148°; C2-C6-O8-H14 -5°; hydrogen bond O3-H···O7 2.07 Å; hydrogen bond O8-H···N1 2.08 Å | 0.00
- 2: H9-N1-C2-O3 90°; N1-C2-O3-H11 15°; N1-C2-C4-F5 49°; N1-C2-C6-O7 50°; C2-C6-O8-H14 6°; hydrogen bond O8-H···O3 1.91 Å | 1.14
- 3: H9-N1-C2-O3 70°; N1-C2-O3-H11 145°; N1-C2-C4-F5 -178°; N1-C2-C6-O7 -146°; C2-C6-O8-H14 -11°; hydrogen bond O3-H···O7 2.12 Å; hydrogen bond O8-H···N1 2.08 Å | 1.46
- 4: H9-N1-C2-O3 59°; N1-C2-O3-H11 118°; N1-C2-C4-F5 -173°; N1-C2-C6-O7 -116°; C2-C6-O8-H14 179°; hydrogen bond O3-H···O7 2.03 Å | 1.82
- 5: H9-N1-C2-O3 -165°; N1-C2-O3-H11 127°; N1-C2-C4-F5 -170°; N1-C2-C6-O7 -118°; C2-C6-O8-H14 180°; hydrogen bond O3-H···O7 2.05 Å | 1.96

14
N[C@](O)(CF)C(=O)O conformer 1, 0.00 kcal/mol
N 0.8024 -1.2169 0.1791
C 0.2771 0.1207 0.1594
O 1.1507 1.0757 0.7061
C -1.0074 0.1820 0.9803
F -1.9311 -0.7413 0.5331
C -0.0271 0.5147 -1.2958
O 0.0799 1.6546 -1.6644
O -0.4271 -0.4767 -2.0792
H 0.7794 -1.6005 1.1139
H 1.7665 -1.2109 -0.1296
H 1.1010 1.8473 0.1240
H -0.7652 -0.0373 2.0201
H -1.4394 1.1775 0.9024
H -0.3597 -1.2889 -1.5493

14
N[C@](O)(CF)C(=O)O conformer 2, 1.14 kcal/mol
N 0.8159 0.7603 1.0791
C -0.0624 0.0440 0.2001
O -1.2990 -0.2069 0.8542
C 0.4851 -1.3012 -0.2604
F 0.9401 -1.9936 0.8456
C -0.3098 0.9009 -1.0557
O 0.5908 1.3928 -1.6775
O -1.5893 1.0140 -1.4011
H 1.3718 0.1151 1.6250
H 1.4326 1.3569 0.5433
H -1.3040 0.3769 1.6196
H 1.3220 -1.1458 -0.9382
H -0.2949 -1.8926 -0.7365
H -2.0989 0.5792 -0.6975

14
N[C@](O)(CF)C(=O)O conformer 3, 1.46 kcal/mol
N -0.3707 1.4214 -0.1744
C -0.2897 0.0254 0.1775
O -1.3866 -0.4089 0.9266
C 1.0022 -0.1639 0.9700
F 1.1547 -1.4914 1.2876
C -0.2133 -0.8052 -1.1153
O -0.7207 -1.8873 -1.2028
O 0.4794 -0.2359 -2.1036
H -0.2389 1.9998 0.6454
H -1.2981 1.6224 -0.5288
H -1.5586 -1.3212 0.6566
H 0.9263 0.4063 1.8967
H 1.8698 0.1573 0.3951
H 0.6443 0.6813 -1.8307

14
N[C@](O)(CF)C(=O)O conformer 4, 1.82 kcal/mol
N 1.2067 0.2690 -1.0037
C 0.3543 -0.1739 0.0712
O 1.0567 -0.6905 1.1708
C -0.5597 -1.2537 -0.4862
F -1.4997 -1.5909 0.4655
C -0.4825 1.0122 0.5595
O -0.3805 1.4632 1.6715
O -1.3211 1.4798 -0.3639
H 1.7650 -0.5147 -1.3195
H 1.8577 0.9623 -0.6573
H 0.8515 -0.1328 1.9316
H 0.0377 -2.1374 -0.7087
H -1.0748 -0.8982 -1.3740
H -1.8113 2.2056 0.0431

**N[C@](O)(CF)CBr**

- 1: H8-N1-C2-O3 -74°; N1-C2-O3-H10 74°; N1-C2-C4-F5 -176°; N1-C2-C6-Br7 -67° | 0.00
- 2: H8-N1-C2-O3 49°; N1-C2-O3-H10 -163°; N1-C2-C4-F5 172°; N1-C2-C6-Br7 59° | 0.73
- 3: H8-N1-C2-O3 70°; N1-C2-O3-H10 170°; N1-C2-C4-F5 54°; N1-C2-C6-Br7 -177° | 0.94
- 4: H8-N1-C2-O3 -66°; N1-C2-O3-H10 163°; N1-C2-C4-F5 -62°; N1-C2-C6-Br7 -174° | 1.67
- 5: H8-N1-C2-O3 177°; N1-C2-O3-H10 50°; N1-C2-C4-F5 -59°; N1-C2-C6-Br7 -176° | 1.97

14
N[C@](O)(CF)CBr conformer 1, 0.00 kcal/mol
N -0.1524 -0.7673 1.2853
C -0.0129 -0.2194 -0.0404
O -0.5153 -1.0441 -1.0718
C 1.4813 -0.0970 -0.3016
F 1.7188 0.4959 -1.5245
C -0.6278 1.1701 -0.0980
Br -2.5604 1.0914 0.1333
H -1.1166 -0.7141 1.5894
H 0.1089 -1.7447 1.2723
H -1.4770 -1.0070 -1.0385
H 1.9230 -1.0931 -0.3115
H 1.9418 0.5110 0.4738
H -0.4577 1.6183 -1.0692
H -0.2539 1.8000 0.7016

14
N[C@](O)(CF)CBr conformer 2, 0.73 kcal/mol
N -1.4324 0.6669 0.0038
C -0.1817 0.0174 0.2206
O -0.0909 -0.4501 1.5669
C 0.9154 1.0359 -0.0248
F 2.1313 0.4787 0.3621
C -0.0407 -1.2174 -0.6617
Br -0.1530 -0.8538 -2.5624
H -1.6028 1.3355 0.7429
H -2.1919 -0.0003 0.0090
H 0.8367 -0.6300 1.7546
H 0.9763 1.3016 -1.0759
H 0.7425 1.9192 0.5882
H 0.9250 -1.6831 -0.4965
H -0.8337 -1.9205 -0.4270

14
N[C@](O)(CF)CBr conformer 3, 0.94 kcal/mol
N 1.1753 0.1837 -1.0576
C 0.0139 -0.0765 -0.2583
O -0.9589 -0.7495 -1.0402
C -0.5237 1.2531 0.2520
F -0.7377 2.1001 -0.8199
C 0.4784 -0.9494 0.9022
Br -0.9945 -1.4854 2.0578
H 0.9522 0.8922 -1.7451
H 1.4292 -0.6569 -1.5602
H -1.6655 -1.0515 -0.4591
H -1.4710 1.1130 0.7676
H 0.2012 1.7254 0.9136
H 0.9070 -1.8704 0.5198
H 1.1938 -0.4279 1.5274

14
N[C@](O)(CF)CBr conformer 4, 1.67 kcal/mol
N -0.6510 1.4963 -0.0460
C -0.3547 0.0877 0.0351
O -1.5936 -0.5769 -0.0119
C 0.2915 -0.1792 1.3843
F 1.4892 0.5233 1.4677
C 0.5440 -0.3360 -1.1250
Br 0.8263 -2.2671 -1.1947
H -1.0532 1.7287 -0.9441
H 0.1842 2.0470 0.0997
H -1.4249 -1.4997 -0.2317
H 0.5100 -1.2376 1.5086
H -0.3750 0.1760 2.1656
H 1.5284 0.1111 -1.0377
H 0.0787 -0.0736 -2.0700

**N[C@](O)(CF)CCl**

- 1: H8-N1-C2-O3 -74°; N1-C2-O3-H10 74°; N1-C2-C4-F5 -176°; N1-C2-C6-Cl7 -67° | 0.00
- 2: H8-N1-C2-O3 50°; N1-C2-O3-H10 -162°; N1-C2-C4-F5 171°; N1-C2-C6-Cl7 60° | 0.63
- 3: H8-N1-C2-O3 -45°; N1-C2-O3-H10 -72°; N1-C2-C4-F5 63°; N1-C2-C6-Cl7 176° | 1.02
- 4: H8-N1-C2-O3 -31°; N1-C2-O3-H10 -158°; N1-C2-C4-F5 175°; N1-C2-C6-Cl7 57° | 1.68
- 5: H8-N1-C2-O3 -61°; N1-C2-O3-H10 -176°; N1-C2-C4-F5 166°; N1-C2-C6-Cl7 -175° | 1.71

14
N[C@](O)(CF)CCl conformer 1, 0.00 kcal/mol
N -1.0823 0.5131 0.9117
C -0.0953 -0.1679 0.1113
O -0.3653 -1.5374 -0.1083
C 1.2070 -0.1193 0.8932
F 2.2377 -0.6794 0.1665
C 0.0927 0.5674 -1.2077
Cl -1.3892 0.4588 -2.2032
H -1.9227 0.6739 0.3707
H -1.3361 -0.0705 1.6981
H -1.0790 -1.5975 -0.7514
H 1.4627 0.9136 1.1181
H 1.0892 -0.6868 1.8158
H 0.8934 0.1106 -1.7772
H 0.2873 1.6213 -1.0377

14
N[C@](O)(CF)CCl conformer 2, 0.63 kcal/mol
N -0.8564 -0.0446 1.3284
C 0.0091 0.1758 0.2169
O 0.8116 1.3359 0.4304
C -0.8581 0.3885 -1.0091
F -0.0429 0.8008 -2.0600
C 0.9830 -0.9856 0.0431
Cl 0.1894 -2.5495 -0.2518
H -1.3406 0.8129 1.5589
H -0.3305 -0.3294 2.1432
H 1.1594 1.6152 -0.4231
H -1.3577 -0.5305 -1.3003
H -1.5821 1.1789 -0.8176
H 1.6336 -0.7879 -0.8032
H 1.5824 -1.0805 0.9441

14
N[C@](O)(CF)CCl conformer 3, 1.02 kcal/mol
N 1.4997 -0.2016 -0.1168
C 0.1021 -0.0063 0.1914
O -0.2397 -0.3221 1.5288
C -0.7199 -0.8507 -0.7639
F -0.4054 -2.1878 -0.5210
C -0.1766 1.4767 0.0066
Cl -1.8869 1.9089 0.2337
H 2.0670 0.1841 0.6271
H 1.7068 -1.1906 -0.1773
H -0.2067 -1.2791 1.6177
H -1.7806 -0.7172 -0.5770
H -0.4695 -0.6303 -1.7990
H 0.1128 1.7816 -0.9928
H 0.3968 2.0344 0.7423

14
N[C@](O)(CF)CCl conformer 4, 1.68 kcal/mol
N -1.5530 -0.1101 0.4146
C -0.1872 -0.2604 -0.0287
O -0.1095 -1.5300 -0.6417
C 0.6979 -0.2306 1.2014
F 2.0111 -0.4923 0.8123
C 0.2554 0.7587 -1.0807
Cl 0.0599 2.4384 -0.5093
H -2.1554 -0.6214 -0.2162
H -1.8271 0.8635 0.4027
H 0.8117 -1.8060 -0.6306
H 0.6716 0.7411 1.6887
H 0.3777 -1.0153 1.8811
H -0.3581 0.6397 -1.9680
H 1.3049 0.6246 -1.3257

**N[C@](O)(CF)Cc1cccs1**

- 1: H12-N1-C2-O3 -84°; N1-C2-O3-H14 -25°; N1-C2-C4-F5 -62°; N1-C2-C6-C7 -48°; C2-C6-C7-C8 113° | 0.00
- 2: H12-N1-C2-O3 -54°; N1-C2-O3-H14 -65°; N1-C2-C4-F5 65°; N1-C2-C6-C7 -56°; C2-C6-C7-C8 -73° | 0.58
- 3: H12-N1-C2-O3 -63°; N1-C2-O3-H14 -167°; N1-C2-C4-F5 174°; N1-C2-C6-C7 67°; C2-C6-C7-C8 116° | 0.81
- 4: H12-N1-C2-O3 43°; N1-C2-O3-H14 70°; N1-C2-C4-F5 -177°; N1-C2-C6-C7 -62°; C2-C6-C7-C8 94° | 0.89
- 5: H12-N1-C2-O3 -79°; N1-C2-O3-H14 -34°; N1-C2-C4-F5 -62°; N1-C2-C6-C7 180°; C2-C6-C7-C8 -105° | 1.15